Geometry of C#Cc1cccc(NCO)c1, C9H9NO, computed (gas phase, Å, at the energy minimum):

Rotational constants (GHz): 2.586, 0.603, 0.521

20
C#Cc1cccc(NCO)c1 C9H9NO
C -0.95 -1.75 -1.01
C 2.07 -3.29 -2.08
C -1.79 -0.84 -0.38
H -2.86 -0.95 -0.47
O -0.35 3.37 0.51
C 0.43 -1.60 -0.88
C -0.07 2.53 1.62
H 0.52 3.14 2.30
H -1.35 -2.56 -1.60
C 1.32 -2.52 -1.53
C 0.11 0.35 0.53
C -1.27 0.20 0.38
H -0.99 2.25 2.13
H -1.95 0.88 0.87
H 1.64 1.54 1.08
N 0.68 1.35 1.32
C 0.95 -0.56 -0.12
H 2.72 -3.98 -2.56
H 2.03 -0.46 -0.02
H -0.89 2.87 -0.10